# Bond strengths, calculated (isolated molecules, 298.15 K, machine-learned potential, ±1.9 kJ/mol)

## C1CCC2CCC2SC1

{"bond": "C-H", "radicals_formed": "[CH]1CC2SCCCCC12 + [H]", "bond_dissociation_enthalpy_kj_per_mol": 419}
{"bond": "C-H", "radicals_formed": "[CH]1CC2CCCCSC12 + [H]", "bond_dissociation_enthalpy_kj_per_mol": 416}
{"bond": "C-H", "radicals_formed": "[CH]1CCSC2CCC2C1 + [H]", "bond_dissociation_enthalpy_kj_per_mol": 407}
{"bond": "C-H", "radicals_formed": "[CH]1CCC2CCC2SC1 + [H]", "bond_dissociation_enthalpy_kj_per_mol": 406}
{"bond": "C-H", "radicals_formed": "[CH]1CCCSC2CCC12 + [H]", "bond_dissociation_enthalpy_kj_per_mol": 405}
{"bond": "C-H", "radicals_formed": "C1CC[C]2CCC2SC1 + [H]", "bond_dissociation_enthalpy_kj_per_mol": 403}
{"bond": "C-H", "radicals_formed": "C1CCC2CC[C]2SC1 + [H]", "bond_dissociation_enthalpy_kj_per_mol": 386}
{"bond": "C-H", "radicals_formed": "[CH]1CCCC2CCC2S1 + [H]", "bond_dissociation_enthalpy_kj_per_mol": 383}

## CC(CCN)N=[N+]=[N-]

{"bond": "C-H", "radicals_formed": "[CH2]C(CCN)N=[N+]=[N-] + [H]", "bond_dissociation_enthalpy_kj_per_mol": 430}
{"bond": "C-H", "radicals_formed": "CC([CH]CN)N=[N+]=[N-] + [H]", "bond_dissociation_enthalpy_kj_per_mol": 418}
{"bond": "N-H", "radicals_formed": "CC(CC[NH])N=[N+]=[N-] + [H]", "bond_dissociation_enthalpy_kj_per_mol": 417}
{"bond": "C-H", "radicals_formed": "CC(C[CH]N)N=[N+]=[N-] + [H]", "bond_dissociation_enthalpy_kj_per_mol": 384}
{"bond": "C-H", "radicals_formed": "C[C](CCN)N=[N+]=[N-] + [H]", "bond_dissociation_enthalpy_kj_per_mol": 378}
{"bond": "C-N", "radicals_formed": "[CH2]CC(C)N=[N+]=[N-] + [NH2]", "bond_dissociation_enthalpy_kj_per_mol": 360}
{"bond": "C-C", "radicals_formed": "[CH2]C(C)N=[N+]=[N-] + [CH2]N", "bond_dissociation_enthalpy_kj_per_mol": 351}
{"bond": "C-C", "radicals_formed": "[CH3] + [N-]=[N+]=N[CH]CCN", "bond_dissociation_enthalpy_kj_per_mol": 345}
{"bond": "C-C", "radicals_formed": "C[CH]N=[N+]=[N-] + [CH2]CN", "bond_dissociation_enthalpy_kj_per_mol": 342}
{"bond": "C-N", "radicals_formed": "C[CH]CCN + [N]=[N+]=[N-]", "bond_dissociation_enthalpy_kj_per_mol": 308}

## OCN1CC1

{"bond": "C-H", "radicals_formed": "OCN1[CH]C1 + [H]", "bond_dissociation_enthalpy_kj_per_mol": 439}
{"bond": "O-H", "radicals_formed": "[O]CN1CC1 + [H]", "bond_dissociation_enthalpy_kj_per_mol": 436}
{"bond": "C-H", "radicals_formed": "O[CH]N1CC1 + [H]", "bond_dissociation_enthalpy_kj_per_mol": 397}
{"bond": "C-O", "radicals_formed": "[OH] + [CH2]N1CC1", "bond_dissociation_enthalpy_kj_per_mol": 393}
{"bond": "C-N", "radicals_formed": "[CH2]O + C1C[N]1", "bond_dissociation_enthalpy_kj_per_mol": 334}

## NC(CBr)CC(=O)O

{"bond": "O-H", "radicals_formed": "NC(CBr)CC([O])=O + [H]", "bond_dissociation_enthalpy_kj_per_mol": 464}
{"bond": "C-O", "radicals_formed": "NC(CBr)C[C]=O + [OH]", "bond_dissociation_enthalpy_kj_per_mol": 460}
{"bond": "N-H", "radicals_formed": "[NH]C(CBr)CC(=O)O + [H]", "bond_dissociation_enthalpy_kj_per_mol": 432}
{"bond": "C-H", "radicals_formed": "NC([CH]Br)CC(=O)O + [H]", "bond_dissociation_enthalpy_kj_per_mol": 418}
{"bond": "C-H", "radicals_formed": "NC([CH]C(=O)O)CBr + [H]", "bond_dissociation_enthalpy_kj_per_mol": 406}
{"bond": "C-C", "radicals_formed": "[CH2]C(N)CBr + O=[C]O", "bond_dissociation_enthalpy_kj_per_mol": 395}
{"bond": "C-N", "radicals_formed": "[NH2] + O=C(O)C[CH]CBr", "bond_dissociation_enthalpy_kj_per_mol": 356}
{"bond": "C-H", "radicals_formed": "N[C](CBr)CC(=O)O + [H]", "bond_dissociation_enthalpy_kj_per_mol": 356}
{"bond": "C-C", "radicals_formed": "N[CH]CC(=O)O + [CH2]Br", "bond_dissociation_enthalpy_kj_per_mol": 349}
{"bond": "C-C", "radicals_formed": "N[CH]CBr + [CH2]C(=O)O", "bond_dissociation_enthalpy_kj_per_mol": 312}
{"bond": "C-Br", "radicals_formed": "[CH2]C(N)CC(=O)O + [Br]", "bond_dissociation_enthalpy_kj_per_mol": 301}

## OB(O)C(F)CC1CC1

{"bond": "B-O", "radicals_formed": "[OH] + O[B]C(F)CC1CC1", "bond_dissociation_enthalpy_kj_per_mol": 632}
{"bond": "O-H", "radicals_formed": "[O]B(O)C(F)CC1CC1 + [H]", "bond_dissociation_enthalpy_kj_per_mol": 485}
{"bond": "C-H", "radicals_formed": "OB(O)C(F)CC1[CH]C1 + [H]", "bond_dissociation_enthalpy_kj_per_mol": 457}
{"bond": "C-F", "radicals_formed": "OB(O)[CH]CC1CC1 + [F]", "bond_dissociation_enthalpy_kj_per_mol": 453}
{"bond": "C-H", "radicals_formed": "OB(O)C(F)C[C]1CC1 + [H]", "bond_dissociation_enthalpy_kj_per_mol": 447}
{"bond": "C-B", "radicals_formed": "O[B]O + F[CH]CC1CC1", "bond_dissociation_enthalpy_kj_per_mol": 430}
{"bond": "C-C", "radicals_formed": "[CH2]C(F)B(O)O + [CH]1CC1", "bond_dissociation_enthalpy_kj_per_mol": 415}
{"bond": "C-H", "radicals_formed": "OB(O)C(F)[CH]C1CC1 + [H]", "bond_dissociation_enthalpy_kj_per_mol": 409}
{"bond": "C-H", "radicals_formed": "OB(O)[C](F)CC1CC1 + [H]", "bond_dissociation_enthalpy_kj_per_mol": 379}
{"bond": "C-C", "radicals_formed": "OB(O)[CH]F + [CH2]C1CC1", "bond_dissociation_enthalpy_kj_per_mol": 342}

## C=CC(=C)B(O)O

{"bond": "B-O", "radicals_formed": "C=CC(=C)[B]O + [OH]", "bond_dissociation_enthalpy_kj_per_mol": 621}
{"bond": "O-H", "radicals_formed": "C=CC(=C)B([O])O + [H]", "bond_dissociation_enthalpy_kj_per_mol": 477}
{"bond": "C-H", "radicals_formed": "[CH]=C(C=C)B(O)O + [H]", "bond_dissociation_enthalpy_kj_per_mol": 461}
{"bond": "C-H", "radicals_formed": "[CH]=CC(=C)B(O)O + [H]", "bond_dissociation_enthalpy_kj_per_mol": 454}
{"bond": "C-C", "radicals_formed": "[CH]=C + C=[C]B(O)O", "bond_dissociation_enthalpy_kj_per_mol": 445}
{"bond": "C-B", "radicals_formed": "C=[C]C=C + O[B]O", "bond_dissociation_enthalpy_kj_per_mol": 436}
{"bond": "C-H", "radicals_formed": "C=[C]C(=C)B(O)O + [H]", "bond_dissociation_enthalpy_kj_per_mol": 408}